Reaction energies, calculated (isolated molecules, 298.15 K, ±0.4 to 0.8 kcal/mol)

{"reaction": "C=Cc1nc(Br)co1 + O -> CC(O)c1nc(Br)co1", "type": "addition of water to the C=C bond", "delta_h_kcal_per_mol": -9.1, "delta_g_kcal_per_mol": 1.8}
{"reaction": "C=Cc1nc(Br)co1 + O -> OCCc1nc(Br)co1", "type": "addition of water to the C=C bond", "delta_h_kcal_per_mol": -9.4, "delta_g_kcal_per_mol": 1.9}
{"reaction": "S=CC1CC1 + [H][H] -> CCCC=S", "type": "opening of the three-membered ring with hydrogen", "delta_h_kcal_per_mol": -33.2, "delta_g_kcal_per_mol": -25.9}
{"reaction": "S=CC1CC1 + [H][H] -> CC(C)C=S", "type": "opening of the three-membered ring with hydrogen", "delta_h_kcal_per_mol": -34.8, "delta_g_kcal_per_mol": -27.3}
{"reaction": "COC(=O)C=CC(=O)OCC(F)(F)F + ClCl -> COC(=O)C=CC(=O)OC(Cl)C(F)(F)F + Cl", "type": "chlorination of a saturated carbon", "delta_h_kcal_per_mol": -25.3, "delta_g_kcal_per_mol": -24.4}
{"reaction": "COC(=O)C=CC(=O)OCC(F)(F)F + Cl -> COC(=O)C(Cl)CC(=O)OCC(F)(F)F", "type": "addition of hydrogen chloride to the C=C bond", "delta_h_kcal_per_mol": -11.9, "delta_g_kcal_per_mol": -0.8}